Bond dissociation enthalpies, calculated (isolated molecules, 298.15 K, ±0.6 kcal/mol)

COC(CO)NC(=O)c1ccccc1:

| bond | radicals formed | bond dissociation enthalpy (kcal/mol) |
| --- | --- | --- |
| C-O | methoxy radical, C[O] + O=C(N[CH]CO)c1ccccc1 | 85.2 |
| C-O | methyl radical, [CH3] + [O]C(CO)NC(=O)c1ccccc1 | 85.6 |
| C-C | CO[CH]NC(=O)c1ccccc1 + [CH2]O | 86.1 |
| C-H | CO[C](CO)NC(=O)c1ccccc1 + hydrogen atom, [H] | 96.6 |
| C-H | COC([CH]O)NC(=O)c1ccccc1 + hydrogen atom, [H] | 97.2 |
| C-H | [CH2]OC(CO)NC(=O)c1ccccc1 + hydrogen atom, [H] | 97.3 |
| C-N | CO[CH]CO + [NH]C(=O)c1ccccc1 | 97.3 |
| C-O | [CH2]C(NC(=O)c1ccccc1)OC + hydroxyl radical, [OH] | 97.8 |
| C-N | COC([NH])CO + O=[C]c1ccccc1 | 98.6 |
| C-C | COC(CO)N[C]=O + phenyl radical, [c]1ccccc1 | 101.4 |
| O-H | COC(C[O])NC(=O)c1ccccc1 + hydrogen atom, [H] | 107.6 |
| N-H | COC(CO)[N]C(=O)c1ccccc1 + hydrogen atom, [H] | 108.8 |
| C-H | COC(CO)NC(=O)c1[c]cccc1 + hydrogen atom, [H] | 111.0 |
| C-H | COC(CO)NC(=O)c1c[c]ccc1 + hydrogen atom, [H] | 112.8 |
| C-H | COC(CO)NC(=O)c1cc[c]cc1 + hydrogen atom, [H] | 112.9 |

COC(F)NC(=O)c1ccccc1:

| bond | radicals formed | bond dissociation enthalpy (kcal/mol) |
| --- | --- | --- |
| C-O | methyl radical, [CH3] + [O]C(F)NC(=O)c1ccccc1 | 88.8 |
| C-O | methoxy radical, C[O] + O=C(N[CH]F)c1ccccc1 | 94.4 |
| C-N | COC([NH])F + O=[C]c1ccccc1 | 98.1 |
| C-H | [CH2]OC(F)NC(=O)c1ccccc1 + hydrogen atom, [H] | 98.8 |
| C-N | CO[CH]F + [NH]C(=O)c1ccccc1 | 99.9 |
| C-H | CO[C](F)NC(=O)c1ccccc1 + hydrogen atom, [H] | 101.7 |
| C-C | COC(F)N[C]=O + phenyl radical, [c]1ccccc1 | 102.0 |
| C-H | COC(F)NC(=O)c1[c]cccc1 + hydrogen atom, [H] | 110.9 |
| N-H | COC(F)[N]C(=O)c1ccccc1 + hydrogen atom, [H] | 111.2 |
| C-H | COC(F)NC(=O)c1cc[c]cc1 + hydrogen atom, [H] | 112.9 |
| C-H | COC(F)NC(=O)c1c[c]ccc1 + hydrogen atom, [H] | 113.0 |
| C-F | CO[CH]NC(=O)c1ccccc1 + fluorine atom, [F] | 116.5 |

COC(NC(=O)c1ccccc1)C(C)=O:

| bond | radicals formed | bond dissociation enthalpy (kcal/mol) |
| --- | --- | --- |
| C-O | methoxy radical, C[O] + CC(=O)[CH]NC(=O)c1ccccc1 | 69.8 |
| C-C | CO[CH]NC(=O)c1ccccc1 + acetyl radical, C[C]=O | 79.0 |
| C-O | methyl radical, [CH3] + CC(=O)C([O])NC(=O)c1ccccc1 | 81.9 |
| C-H | CO[C](NC(=O)c1ccccc1)C(C)=O + hydrogen atom, [H] | 83.9 |
| C-N | CO[CH]C(C)=O + [NH]C(=O)c1ccccc1 | 84.7 |
| C-C | COC([C]=O)NC(=O)c1ccccc1 + methyl radical, [CH3] | 89.2 |
| C-H | [CH2]C(=O)C(NC(=O)c1ccccc1)OC + hydrogen atom, [H] | 96.1 |
| C-H | [CH2]OC(NC(=O)c1ccccc1)C(C)=O + hydrogen atom, [H] | 97.4 |
| C-N | COC([NH])C(C)=O + O=[C]c1ccccc1 | 98.7 |
| C-C | COC(N[C]=O)C(C)=O + phenyl radical, [c]1ccccc1 | 102.1 |
| N-H | COC([N]C(=O)c1ccccc1)C(C)=O + hydrogen atom, [H] | 110.4 |
| C-H | COC(NC(=O)c1[c]cccc1)C(C)=O + hydrogen atom, [H] | 111.1 |
| C-H | COC(NC(=O)c1c[c]ccc1)C(C)=O + hydrogen atom, [H] | 112.7 |
| C-H | COC(NC(=O)c1cc[c]cc1)C(C)=O + hydrogen atom, [H] | 112.9 |

COC(NC(=O)c1ccccc1)N(C)C:

| bond | radicals formed | bond dissociation enthalpy (kcal/mol) |
| --- | --- | --- |
| C-N | CO[CH]NC(=O)c1ccccc1 + C[N]C | 80.0 |
| C-N | C[N]C(NC(=O)c1ccccc1)OC + methyl radical, [CH3] | 81.0 |
| C-O | methyl radical, [CH3] + CN(C)C([O])NC(=O)c1ccccc1 | 82.5 |
| C-O | methoxy radical, C[O] + CN(C)[CH]NC(=O)c1ccccc1 | 85.1 |
| C-H | [CH2]N(C)C(NC(=O)c1ccccc1)OC + hydrogen atom, [H] | 92.8 |
| C-N | CO[CH]N(C)C + [NH]C(=O)c1ccccc1 | 93.6 |
| C-H | CO[C](NC(=O)c1ccccc1)N(C)C + hydrogen atom, [H] | 95.5 |
| C-H | [CH2]OC(NC(=O)c1ccccc1)N(C)C + hydrogen atom, [H] | 97.4 |
| C-N | COC([NH])N(C)C + O=[C]c1ccccc1 | 97.5 |
| C-C | COC(N[C]=O)N(C)C + phenyl radical, [c]1ccccc1 | 101.0 |
| N-H | COC([N]C(=O)c1ccccc1)N(C)C + hydrogen atom, [H] | 106.1 |
| C-H | COC(NC(=O)c1[c]cccc1)N(C)C + hydrogen atom, [H] | 110.9 |
| C-H | COC(NC(=O)c1c[c]ccc1)N(C)C + hydrogen atom, [H] | 112.8 |
| C-H | COC(NC(=O)c1cc[c]cc1)N(C)C + hydrogen atom, [H] | 112.8 |